**Proton affinities of CC(=O)Nc1cnc(S(N)(=O)=O)nc1N, computed (gas phase, 298.15 K, ±3 kJ/mol)**

ion formed	atom	proton affinity (kJ/mol)
CC(=O)Nc1c[nH+]c(S(N)(=O)=O)nc1N	N	940.8
CC(=O)Nc1cnc(S(N)(=O)=O)[nH+]c1N	N	919.1
CC(=O)Nc1cnc(S(N)(=O)=O)nc1[NH3+]	N	862.4
CC(=O)Nc1cnc(S(N)(=O)=[OH+])nc1N	O	860.4
CC(=[OH+])Nc1cnc(S(N)(=O)=O)nc1N	O	854.8